Conformers, calculated (gas phase, atoms numbered as in the SMILES, hydrogens last, ±0.4 kJ/mol)

N#CCNC(=O)[C@@]1(N)CCCC[C@@H](Cl)N1:

{"conformer": "1", "shape": "C2-C3-N4-C5 110°; C3-N4-C5-O6 5°; N4-C5-C7-N8 -30°; C5-C7-N8-H19 167°; hydrogen bond N15-H···O6 2.08 Å", "energy_above_the_lowest_kj_per_mol": 0.0}
{"conformer": "2", "shape": "C2-C3-N4-C5 103°; C3-N4-C5-O6 1°; N4-C5-C7-N8 162°; C5-C7-N8-H19 -85°", "energy_above_the_lowest_kj_per_mol": 0.3}
{"conformer": "3", "shape": "C2-C3-N4-C5 97°; C3-N4-C5-O6 -2°; N4-C5-C7-N8 33°; C5-C7-N8-H19 -175°", "energy_above_the_lowest_kj_per_mol": 8.2}
{"conformer": "4", "shape": "C2-C3-N4-C5 -94°; C3-N4-C5-O6 -6°; N4-C5-C7-N8 154°; C5-C7-N8-H19 138°; hydrogen bond N8-H···O6 2.12 Å", "energy_above_the_lowest_kj_per_mol": 16.6}

N#CCNC(=O)[C@@]1(N)CCCC[C@H](Cl)N1:

{"conformer": "1", "shape": "C2-C3-N4-C5 -95°; C3-N4-C5-O6 -6°; N4-C5-C7-N8 -33°; C5-C7-N8-H19 -83°", "energy_above_the_lowest_kj_per_mol": 0.0}
{"conformer": "2", "shape": "C2-C3-N4-C5 93°; C3-N4-C5-O6 6°; N4-C5-C7-N8 100°; C5-C7-N8-H19 -58°", "energy_above_the_lowest_kj_per_mol": 3.4}
{"conformer": "3", "shape": "C2-C3-N4-C5 -90°; C3-N4-C5-O6 -7°; N4-C5-C7-N8 98°; C5-C7-N8-H19 60°", "energy_above_the_lowest_kj_per_mol": 4.8}
{"conformer": "4", "shape": "C2-C3-N4-C5 -92°; C3-N4-C5-O6 -5°; N4-C5-C7-N8 -30°; C5-C7-N8-H19 166°; hydrogen bond N15-H···O6 2.08 Å", "energy_above_the_lowest_kj_per_mol": 9.5}
{"conformer": "5", "shape": "C2-C3-N4-C5 86°; C3-N4-C5-O6 6°; N4-C5-C7-N8 116°; C5-C7-N8-H19 155°", "energy_above_the_lowest_kj_per_mol": 16.1}

CCO/C=C/Br:

{"conformer": "1", "shape": "C1-C2-O3-C4 180°; C2-O3-C4-C5 0°", "energy_above_the_lowest_kj_per_mol": 0.0}
{"conformer": "2", "shape": "C1-C2-O3-C4 80°; C2-O3-C4-C5 1°", "energy_above_the_lowest_kj_per_mol": 6.0}
{"conformer": "3", "shape": "C1-C2-O3-C4 -179°; C2-O3-C4-C5 -173°", "energy_above_the_lowest_kj_per_mol": 8.5}
{"conformer": "4", "shape": "C1-C2-O3-C4 73°; C2-O3-C4-C5 -159°", "energy_above_the_lowest_kj_per_mol": 9.0}

CC#CC(=O)/C=C/[C@@H](O)F:

{"conformer": "1", "shape": "C3-C4-C6-C7 -2°; C6-C7-C8-O9 126°; C7-C8-O9-H17 -174°", "energy_above_the_lowest_kj_per_mol": 0.0}
{"conformer": "2", "shape": "C3-C4-C6-C7 -1°; C6-C7-C8-O9 12°; C7-C8-O9-H17 -171°", "energy_above_the_lowest_kj_per_mol": 0.2}
{"conformer": "3", "shape": "C3-C4-C6-C7 -1°; C6-C7-C8-O9 -130°; C7-C8-O9-H17 -171°", "energy_above_the_lowest_kj_per_mol": 1.0}
{"conformer": "4", "shape": "C3-C4-C6-C7 176°; C6-C7-C8-O9 11°; C7-C8-O9-H17 -172°", "energy_above_the_lowest_kj_per_mol": 4.5}
{"conformer": "5", "shape": "C3-C4-C6-C7 0°; C6-C7-C8-O9 119°; C7-C8-O9-H17 -66°", "energy_above_the_lowest_kj_per_mol": 13.3}